**Conformers of CC(=O)[C@@H]1CS[C@H](F)O[C@]1(O)NO, calculated (isolated molecules, atoms numbered as in the SMILES, hydrogens last, machine-learned potential, ±0.1 kcal/mol)**

| conformer | shape | ΔE (kcal/mol) |
| --- | --- | --- |
| 1 | C1-C2-C4-C5 -44°; O9-C10-O11-H21 -85°; O9-C10-N12-O13 62°; C10-N12-O13-H23 -61°; C2 on C4 axial; F8 on C7 equatorial; O11 on C10 axial; N12 on C10 equatorial; hydrogen bond O11-H···O13 2.11 Å; hydrogen bond N12-H···O3 2.04 Å | 0.00 |
| 2 | C1-C2-C4-C5 9°; O9-C10-O11-H21 130°; O9-C10-N12-O13 165°; C10-N12-O13-H23 -52°; C2 on C4 equatorial; F8 on C7 axial; O11 on C10 equatorial; N12 on C10 axial; hydrogen bond O11-H···O3 1.89 Å | 0.21 |
| 3 | C1-C2-C4-C5 -132°; O9-C10-O11-H21 -132°; O9-C10-N12-O13 147°; C10-N12-O13-H23 100°; C2 on C4 equatorial; F8 on C7 axial; O11 on C10 equatorial; N12 on C10 axial; hydrogen bond O11-H···O13 1.94 Å; hydrogen bond O13-H···O3 2.10 Å | 0.24 |
| 4 | C1-C2-C4-C5 84°; O9-C10-O11-H21 -73°; O9-C10-N12-O13 75°; C10-N12-O13-H23 -106°; C2 on C4 axial; F8 on C7 equatorial; O11 on C10 axial; N12 on C10 equatorial; hydrogen bond O11-H···O13 2.09 Å | 1.39 |